Reaction thermochemistry (calculated, gas phase, 298.15 K, ±2 to 5 kJ/mol):

reaction: reaction enthalpy (kJ/mol) | ΔG (kJ/mol)
- ClCc1ncns1 + O (water) → OCc1ncns1 + Cl (hydrogen chloride): 14 | 16
- ClCc1ncns1 + ClCl (chlorine) → ClC(Cl)c1ncns1 + Cl (hydrogen chloride): -102 | -99
- ClCc1ncns1 + ClCl (chlorine) → ClCc1nc(Cl)ns1 + Cl (hydrogen chloride): -113 | -110
- ClCc1ncns1 + O[N+](=O)[O-] (nitric acid) → O=[N+]([O-])c1nsc(CCl)n1 + O (water): -85 | -79
- ClCc1nnco1 + C (methane) → CCl (chloromethane) + Cc1nnco1: -5 | -11
- ClCc1nnco1 + O (water) → OCc1nnco1 + Cl (hydrogen chloride): 16 | 17
- ClCc1nnco1 + O[N+](=O)[O-] (nitric acid) → O=[N+]([O-])c1nnc(CCl)o1 + O (water): -63 | -58
- ClCc1nnco1 + ClCl (chlorine) → ClCc1nnc(Cl)o1 + Cl (hydrogen chloride): -101 | -99
- ClCc1nnco1 + ClCl (chlorine) → ClC(Cl)c1nnco1 + Cl (hydrogen chloride): -97 | -94
- ClCc1nnno1 + ClCl (chlorine) → ClC(Cl)c1nnno1 + Cl (hydrogen chloride): -93 | -90
- ClCc1nnno1 + O (water) → OCc1nnno1 + Cl (hydrogen chloride): 13 | 14
- ClCc1nnno1 + C (methane) → CCl (chloromethane) + Cc1nnno1: -12 | -18
- Clc1c(CCCc2ccccc2)nnc2ccccc12 + ClCl (chlorine) → Clc1c(C(Cl)CCc2ccccc2)nnc2ccccc12 + Cl (hydrogen chloride): -116 | -113
- Clc1c(CCCc2ccccc2)nnc2ccccc12 + O[N+](=O)[O-] (nitric acid) → O=[N+]([O-])c1cccc(CCCc2nnc3ccccc3c2Cl)c1 + O (water): -135 | -127
- Clc1c(CCCc2ccccc2)nnc2ccccc12 + ClCl (chlorine) → Clc1c(CCC(Cl)c2ccccc2)nnc2ccccc12 + Cl (hydrogen chloride): -126 | -123
- Clc1c(CCCc2ccccc2)nnc2ccccc12 + O[N+](=O)[O-] (nitric acid) → O=[N+]([O-])c1ccc2nnc(CCCc3ccccc3)c(Cl)c2c1 + O (water): -121 | -114
- Clc1c(CCCc2ccccc2)nnc2ccccc12 + ClCl (chlorine) → Clc1c(CCCc2ccccc2)nnc2c(Cl)cccc12 + Cl (hydrogen chloride): -112 | -109
- Clc1c(CCCc2ccccc2)nnc2ccccc12 + C (methane) → CCc1ccccc1 (ethylbenzene) + CCc1nnc2ccccc2c1Cl: 24 | 5
- Clc1c(CCCc2ccccc2)nnc2ccccc12 + C (methane) → CCCc1nnc2ccccc2c1Cl + Cc1ccccc1 (toluene): 22 | 2
- Clc1c(CCCc2ccccc2)nnc2ccccc12 + ClCl (chlorine) → Clc1cccc(CCCc2nnc3ccccc3c2Cl)c1 + Cl (hydrogen chloride): -128 | -124
- Clc1cc(Br)c(Cl)nn1 + ClCl (chlorine) → Clc1nnc(Cl)c(Br)c1Cl + Cl (hydrogen chloride): -104 | -101
- Clc1cc(Br)c(Cl)nn1 + O[N+](=O)[O-] (nitric acid) → O=[N+]([O-])c1c(Cl)nnc(Cl)c1Br + O (water): -70 | -65
- Clc1cc(Br)c(Cl)nn1 + Cl (hydrogen chloride) → Clc1cc(Cl)c(Cl)nn1 + Br (hydrogen bromide): 5 | 5
- Clc1cc2c([nH]1)CCS2 + ClCl (chlorine) → Clc1cc2c([nH]1)CC(Cl)S2 + Cl (hydrogen chloride): -120 | -118
- Clc1cc2c([nH]1)CCS2 + O[N+](=O)[O-] (nitric acid) → O=[N+]([O-])c1c(Cl)[nH]c2c1SCC2 + O (water): -114 | -108
- Clc1cc2c([nH]1)CCS2 + ClCl (chlorine) → Clc1[nH]c2c(c1Cl)SCC2 + Cl (hydrogen chloride): -109 | -107
- Clc1cc2c([nH]1)CCS2 + ClCl (chlorine) → Clc1cc2c([nH]1)C(Cl)CS2 + Cl (hydrogen chloride): -128 | -126
- Clc1cc2c([nH]1)CCS2 + OO (hydrogen peroxide) → O=S1CCc2[nH]c(Cl)cc21 + O (water): -215 | -210